## Conformers, computed (gas phase, atoms numbered as in the SMILES, hydrogens last, ±0.4 kJ/mol)

### COC(CBr)(OC)C1CCC1

{"conformer": "1", "shape": "C1-O2-C3-C4 -53°; O2-C3-C4-Br5 -48°; O2-C3-O6-C7 62°; O2-C3-C8-C9 60°", "delta_e_kj_per_mol": 0.0}
{"conformer": "2", "shape": "C1-O2-C3-C4 -57°; O2-C3-C4-Br5 -41°; O2-C3-O6-C7 61°; O2-C3-C8-C9 81°", "delta_e_kj_per_mol": 3.8}
{"conformer": "3", "shape": "C1-O2-C3-C4 58°; O2-C3-C4-Br5 168°; O2-C3-O6-C7 -67°; O2-C3-C8-C9 36°", "delta_e_kj_per_mol": 5.0}
{"conformer": "4", "shape": "C1-O2-C3-C4 174°; O2-C3-C4-Br5 40°; O2-C3-O6-C7 -59°; O2-C3-C8-C9 172°", "delta_e_kj_per_mol": 6.2}

### C=CCC(=O)OCCc1ccccc1

{"conformer": "1", "shape": "C1-C2-C3-C4 -129°; C2-C3-C4-O5 -15°; C3-C4-O6-C7 178°; C4-O6-C7-C8 83°; O6-C7-C8-C9 179°", "delta_e_kj_per_mol": 0.0}
{"conformer": "2", "shape": "C1-C2-C3-C4 127°; C2-C3-C4-O5 12°; C3-C4-O6-C7 -178°; C4-O6-C7-C8 81°; O6-C7-C8-C9 178°", "delta_e_kj_per_mol": 0.2}
{"conformer": "3", "shape": "C1-C2-C3-C4 -128°; C2-C3-C4-O5 -18°; C3-C4-O6-C7 -178°; C4-O6-C7-C8 75°; O6-C7-C8-C9 52°", "delta_e_kj_per_mol": 0.6}
{"conformer": "4", "shape": "C1-C2-C3-C4 127°; C2-C3-C4-O5 19°; C3-C4-O6-C7 -177°; C4-O6-C7-C8 174°; O6-C7-C8-C9 -66°", "delta_e_kj_per_mol": 2.0}
{"conformer": "5", "shape": "C1-C2-C3-C4 -128°; C2-C3-C4-O5 -13°; C3-C4-O6-C7 179°; C4-O6-C7-C8 -179°; O6-C7-C8-C9 -179°", "delta_e_kj_per_mol": 2.3}

### CC#C/C=C/C=N\OC

{"conformer": "1", "shape": "C4-C5-C6-N7 180°; C6-N7-O8-C9 -180°", "delta_e_kj_per_mol": 0.0}
{"conformer": "2", "shape": "C4-C5-C6-N7 0°; C6-N7-O8-C9 -180°", "delta_e_kj_per_mol": 9.7}

### CC#C/C=C\C=N/OC

{"conformer": "1", "shape": "C4-C5-C6-N7 180°; C6-N7-O8-C9 -180°", "delta_e_kj_per_mol": 0.0}
{"conformer": "2", "shape": "C4-C5-C6-N7 -180°; C6-N7-O8-C9 179°", "delta_e_kj_per_mol": 0.0}

### CC#C/C=C\C=N\OC

{"conformer": "1", "shape": "C4-C5-C6-N7 180°; C6-N7-O8-C9 180°", "delta_e_kj_per_mol": 0.0}
{"conformer": "2", "shape": "C4-C5-C6-N7 180°; C6-N7-O8-C9 180°", "delta_e_kj_per_mol": 0.0}
{"conformer": "3", "shape": "C4-C5-C6-N7 -180°; C6-N7-O8-C9 -180°", "delta_e_kj_per_mol": 0.0}
{"conformer": "4", "shape": "C4-C5-C6-N7 0°; C6-N7-O8-C9 -180°", "delta_e_kj_per_mol": 20.3}

### CCO[C@@H]1CO[C@H](C#Cc2cc(C)cc(C(C)(C)C)c2)C1

{"conformer": "1", "shape": "C1-C2-O3-C4 -180°; C2-O3-C4-C5 -169°; C14-C15-C16-C17 1°", "delta_e_kj_per_mol": 0.0}
{"conformer": "2", "shape": "C1-C2-O3-C4 -178°; C2-O3-C4-C5 -168°; C14-C15-C16-C17 61°", "delta_e_kj_per_mol": 1.5}
{"conformer": "3", "shape": "C1-C2-O3-C4 -180°; C2-O3-C4-C5 -73°; C14-C15-C16-C17 0°", "delta_e_kj_per_mol": 1.5}
{"conformer": "4", "shape": "C1-C2-O3-C4 176°; C2-O3-C4-C5 -175°; C14-C15-C16-C17 0°", "delta_e_kj_per_mol": 7.8}
{"conformer": "5", "shape": "C1-C2-O3-C4 178°; C2-O3-C4-C5 -174°; C14-C15-C16-C17 180°", "delta_e_kj_per_mol": 7.8}